Computed geometry and vibrations of C=C[C@@H]1CCCC[C@@H]1C1CC1, C11H18 (gas phase, Å, at the energy minimum):

Harmonic vibrations (cm^-1): 59, 76, 100, 146, 164, 245, 278, 298, 341, 361, 403, 444, 466, 511, 630, 705, 770, 804, 819, 832, 854, 879, 898, 921, 935, 940, 968, 990, 1018, 1024, 1042, 1048, 1061, 1071, 1089, 1109, 1136, 1143, 1168, 1200, 1214, 1226, 1235, 1273, 1282, 1308, 1320, 1324, 1336, 1354, 1370, 1385, 1388, 1393, 1437, 1468, 1473, 1488, 1495, 1496, 1510, 1518, 1688, 2982, 3015, 3016, 3022, 3031, 3032, 3069, 3073, 3074, 3081, 3136, 3137, 3141, 3149, 3156, 3222, 3231, 3236
Zero-point energy: 7.236 eV
Entropy at 298.15 K (vibrations below 60 cm^-1 counted as 60): 428.5 J/(mol K)
Rotational constants (GHz): 1.422, 0.925, 0.656

29
C=C[C@@H]1CCCC[C@@H]1C1CC1
H 0.8200 -0.0780 -2.8301
H 0.6064 -2.0256 -1.3275
H -2.9314 0.9788 2.4062
H -0.9834 2.6589 -0.9668
C -0.2396 0.9887 0.1856
C 1.7936 -0.6745 2.2112
C -1.5750 0.7118 0.8122
C 1.9999 -1.9201 1.3874
H -0.6304 -0.9774 -3.2386
C -0.3861 1.7614 -1.1341
C -0.0242 -1.1481 -1.1712
H -1.2952 1.8213 2.5803
H -1.0518 1.4899 -3.1660
H 0.3214 1.6092 0.8905
C -0.9941 0.9093 -2.2442
H 1.5703 -0.7926 3.2604
H 0.6083 2.0908 -1.4509
H 1.5735 0.0256 -0.3852
C -0.1739 -0.3568 -2.4660
H 2.7381 -1.8783 0.5990
C -1.9559 1.1949 1.9943
H -2.2686 0.0855 0.2611
H -0.1528 -1.5104 1.6216
H -1.0028 -1.5222 -0.8548
C 0.5774 -0.2969 -0.0532
H 2.3973 0.1885 1.9681
H -2.0201 0.6368 -1.9835
C 0.7588 -1.0957 1.2101
H 1.9204 -2.8750 1.8839